## Heats of reaction (calculated, isolated molecules, 298.15 K, from a machine-learned potential, ±0.03 eV)

{"reaction": "C#CC1CCN(C=C)C(Cl)C1 + Cl (hydrogen chloride) → C#CC1CCN(C=C)CC1 + ClCl (chlorine)", "heat_of_reaction_ev": 1.501}
{"reaction": "C#C (acetylene) + CC1CCN(C=O)CC1 → C#CC1CCN(C=O)CC1 + C (methane)", "heat_of_reaction_ev": -0.265}
{"reaction": "C#CC1CCN(C=O)CC1Cl + Cl (hydrogen chloride) → C#CC1CCN(C=O)CC1 + ClCl (chlorine)", "heat_of_reaction_ev": 1.282}
{"reaction": "C#CC1CCN(C)CC1 + CC (ethane) → C#CC1CCN(CC)CC1 + C (methane)", "heat_of_reaction_ev": -0.144}
{"reaction": "C#CC1(Cl)CCN(CC)CC1 + Cl (hydrogen chloride) → C#CC1CCN(CC)CC1 + ClCl (chlorine)", "heat_of_reaction_ev": 1.268}
{"reaction": "C=CC1CCN(CN)CC1 → C#CC1CCN(CN)CC1 + [H][H] (hydrogen)", "heat_of_reaction_ev": 1.756}
{"reaction": "C#C (acetylene) + CC1CCN(CN)CC1 → C#CC1CCN(CN)CC1 + C (methane)", "heat_of_reaction_ev": -0.271}